Computed vibrations (gas phase, harmonic)

O=C(CCc1ccccc1)OCC(F)F, C11H12F2O2:

Frequencies (harmonic, cm-1): 23, 35, 44, 54, 72, 86, 141, 170, 243, 271, 326, 351, 358, 412, 474, 486, 500, 561, 582, 628, 642, 713, 742, 766, 782, 862, 867, 916, 947, 962, 987, 990, 1008, 1018, 1022, 1050, 1083, 1105, 1124, 1141, 1162, 1172, 1177, 1200, 1214, 1231, 1260, 1287, 1330, 1347, 1356, 1370, 1385, 1408, 1467, 1486, 1488, 1498, 1503, 1533, 1632, 1653, 1800, 3057, 3078, 3082, 3109, 3109, 3141, 3148, 3169, 3173, 3186, 3196, 3207
Zero-point energy: 134.6 kcal/mol
Entropy at 298.15 K (vibrations below 60 cm^-1 counted as 60): 501.0 J/(mol K)
Rotational constants (GHz): 0.698, 0.525, 0.376

COc1ccc(CC(=S)C(C)C)cc1, C12H16OS:

Frequencies (harmonic, cm-1): 26, 35, 47, 61, 95, 156, 199, 212, 233, 247, 261, 271, 296, 335, 362, 392, 425, 444, 516, 532, 544, 631, 645, 694, 735, 774, 824, 841, 855, 891, 939, 942, 951, 980, 983, 1031, 1054, 1082, 1104, 1126, 1131, 1178, 1183, 1196, 1210, 1214, 1223, 1272, 1292, 1334, 1337, 1343, 1356, 1394, 1396, 1417, 1453, 1478, 1480, 1491, 1495, 1505, 1507, 1517, 1518, 1552, 1629, 1663, 3021, 3031, 3034, 3036, 3037, 3089, 3112, 3113, 3116, 3121, 3126, 3159, 3171, 3175, 3205, 3219
Zero-point energy: 159.1 kcal/mol
Entropy at 298.15 K (vibrations below 60 cm^-1 counted as 60): 507.5 J/(mol K)
Rotational constants (GHz): 1.302, 0.297, 0.279

O=C/C(=C/c1ccc(Cl)cc1)C1CC1, C12H11ClO:

Frequencies (harmonic, cm-1): 38, 51, 57, 117, 146, 192, 216, 250, 260, 281, 326, 372, 404, 420, 473, 514, 583, 635, 689, 703, 733, 757, 814, 832, 840, 855, 858, 884, 921, 951, 973, 990, 1014, 1034, 1058, 1087, 1094, 1121, 1124, 1151, 1199, 1210, 1222, 1244, 1250, 1310, 1335, 1371, 1421, 1429, 1465, 1466, 1506, 1530, 1608, 1642, 1667, 1743, 2923, 3132, 3152, 3162, 3183, 3188, 3198, 3214, 3215, 3249, 3268
Zero-point energy: 123.4 kcal/mol
Entropy at 298.15 K (vibrations below 60 cm^-1 counted as 60): 471.5 J/(mol K)
Rotational constants (GHz): 1.684, 0.250, 0.227

C#C[C@@H]1CCC[C@@H]2CCCC[C@@H]2C1, C13H20:

Frequencies (harmonic, cm-1): 74, 94, 121, 160, 173, 247, 262, 295, 306, 335, 366, 389, 434, 474, 486, 505, 518, 543, 626, 640, 643, 755, 800, 819, 848, 868, 870, 902, 927, 951, 972, 978, 1004, 1025, 1045, 1066, 1082, 1092, 1104, 1115, 1134, 1143, 1173, 1197, 1223, 1243, 1262, 1274, 1287, 1297, 1312, 1328, 1334, 1351, 1359, 1368, 1375, 1378, 1386, 1389, 1397, 1402, 1408, 1421, 1483, 1488, 1491, 1491, 1497, 1498, 1506, 1510, 2167, 2990, 3007, 3009, 3012, 3014, 3017, 3021, 3023, 3028, 3029, 3036, 3059, 3064, 3064, 3072, 3074, 3076, 3078, 3081, 3465
Zero-point energy: 189.7 kcal/mol
Entropy at 298.15 K (vibrations below 60 cm^-1 counted as 60): 444.7 J/(mol K)
Rotational constants (GHz): 1.262, 0.558, 0.443